## Tautomeric equilibria, computed (isolated molecules, 298.15 K, ±0.5 kcal/mol)

| tautomer A | tautomer B | ΔH (A to B) (kcal/mol) | ΔG (A to B) (kcal/mol) |
| --- | --- | --- | --- |
| CC(C)CN(C)C(=O)CC(N)=O | CC(C)CN(C)C(=O)C=C(N)O | 8.3 | 8.6 |
| CC(C)CN(C)C(=O)CC(N)=O | CC(C)CN(C)C(=O)CC(=N)O | 12.0 | 12.2 |
| CC(C)CN(C)C(=O)CC(N)=O | CC(C)CN(C)C(O)=CC(N)=O | 7.9 | 8.2 |
| CC(C)CN(C)C(=O)CC(N)=O | CC(C)CN(C)C(O)=CC(=N)O | 22.8 | 23.3 |
| CC(C)CN(C)C(=O)CC1CC1 | CC(C)CN(C)C(O)=CC1CC1 | 20.7 | 21.1 |
| CC(C)CN(C)C(=O)CCN | CC(C)CN(C)C(O)=CCN | 20.5 | 21.0 |
| CC(C)CN(C)C(=O)CCO | CC(C)CN(C)C(O)=CCO | 24.4 | 24.5 |
| CC(C)CN(C)C(=O)CN | CC(C)CN(C)C(O)C=N | 21.0 | 22.0 |
| CC(C)CN(C)C(=O)CN | CC(C)CN(C)C(O)=CN | 22.9 | 23.8 |
| CC(C)CN(C)C(=O)CO | CC(C)CN(C)C(O)C=O | 19.0 | 19.1 |
| CC(C)CN(C)C(=O)CO | CC(C)CN(C)C(O)=CO | 26.1 | 26.2 |
| CC(C)CN(C)C(=O)CS(C)(=O)=O | CC(C)CN(C)C(O)=CS(C)(=O)=O | 12.1 | 12.6 |